Conformers, computed (isolated molecules, atoms numbered as in the SMILES, hydrogens last, ±0.4 kJ/mol)

**CS(=O)(=O)[C@H](F)CCF**

conformer	shape	ΔE (kJ/mol)
1	C1-S2-C5-F6 -53°; S2-C5-C7-C8 -178°; C5-C7-C8-F9 62°	0.0
2	C1-S2-C5-F6 -53°; S2-C5-C7-C8 -81°; C5-C7-C8-F9 -62°	3.2
3	C1-S2-C5-F6 56°; S2-C5-C7-C8 -175°; C5-C7-C8-F9 62°	6.8
4	C1-S2-C5-F6 -52°; S2-C5-C7-C8 -175°; C5-C7-C8-F9 -179°	7.9
5	C1-S2-C5-F6 -47°; S2-C5-C7-C8 -64°; C5-C7-C8-F9 -169°	8.9

**C=NCC(=O)OC**

conformer	shape	ΔE (kJ/mol)
1	C1-N2-C3-C4 -102°; N2-C3-C4-O5 37°; C3-C4-O6-C7 -177°	0.0
2	C1-N2-C3-C4 119°; N2-C3-C4-O5 134°; C3-C4-O6-C7 -179°	1.2
3	C1-N2-C3-C4 113°; N2-C3-C4-O5 -79°; C3-C4-O6-C7 -177°	1.5
4	C1-N2-C3-C4 179°; N2-C3-C4-O5 0°; C3-C4-O6-C7 180°	11.0

**COC[C@H](O)[C@H](O)SC**

conformer	shape	ΔE (kJ/mol)
1	C1-O2-C3-C4 -179°; O2-C3-C4-O5 68°; C3-C4-O5-H16 -81°; C3-C4-C6-O7 71°; C4-C6-O7-H18 -57°; hydrogen bond O5-H···O7 2.26 Å; hydrogen bond O7-H···O2 1.97 Å	0.0
2	C1-O2-C3-C4 174°; O2-C3-C4-O5 -62°; C3-C4-O5-H16 51°; C3-C4-C6-O7 180°; C4-C6-O7-H18 -52°	8.1
3	C1-O2-C3-C4 176°; O2-C3-C4-O5 -53°; C3-C4-O5-H16 40°; C3-C4-C6-O7 65°; C4-C6-O7-H18 46°; hydrogen bond O5-H···O2 2.13 Å; hydrogen bond O7-H···O5 2.18 Å	8.8
4	C1-O2-C3-C4 -178°; O2-C3-C4-O5 -179°; C3-C4-O5-H16 -68°; C3-C4-C6-O7 -179°; C4-C6-O7-H18 -43°; hydrogen bond O7-H···O5 2.26 Å	9.5
5	C1-O2-C3-C4 -176°; O2-C3-C4-O5 58°; C3-C4-O5-H16 -48°; C3-C4-C6-O7 -65°; C4-C6-O7-H18 -169°; hydrogen bond O5-H···O2 2.25 Å	12.4

**CN(C)[C@](C)(N)C#N**

conformer	shape	ΔE (kJ/mol)
1	C1-N2-C4-C5 -179°; N2-C4-N6-H18 52°	0.0
2	C1-N2-C4-C5 57°; N2-C4-N6-H18 -178°	1.4